# Geometry (calculated, gas phase, Å, at the energy minimum)

## NC(=O)/C=C/[C@H](O)C=O, C5H7NO3

16
NC(=O)/C=C/[C@H](O)C=O C5H7NO3
C 0.031 2.219 -1.463
H 2.129 1.712 -0.846
O -2.131 -1.619 0.939
H -1.074 -2.694 2.926
H 1.047 -0.623 0.866
H -1.390 -0.139 -0.902
C -0.359 -0.044 -0.578
C 0.557 0.798 -1.413
C 0.023 -0.684 0.524
N -0.462 -2.119 2.377
O 0.733 3.157 -1.177
O 1.875 0.786 -0.956
C -0.967 -1.503 1.276
H -1.017 2.350 -1.773
H 0.507 0.423 -2.447
H 0.497 -2.021 2.645

Rotational constants (GHz): 3.965, 0.721, 0.668

## NC(=O)/C=C\[C@H](O)C=O, C5H7NO3

16
NC(=O)/C=C\[C@H](O)C=O C5H7NO3
H -1.076 1.839 -0.466
H -0.608 -2.007 -2.797
H -0.405 2.181 2.467
N -0.023 -2.225 -2.014
C 0.127 -1.361 -0.977
C -0.289 0.733 1.232
C -0.632 0.881 -0.226
C 1.193 1.004 1.432
O 1.560 1.894 2.161
H -0.764 0.236 -2.208
H 0.284 -3.172 -1.884
C -0.451 -0.015 -1.203
H -0.463 -0.298 1.551
H 1.887 0.354 0.888
O 0.708 -1.676 0.051
O -1.047 1.634 1.992

Rotational constants (GHz): 3.547, 0.913, 0.808

## NC(=O)/C=C/[C@H](O)F, C4H6FNO2

14
NC(=O)/C=C/[C@H](O)F C4H6FNO2
H -2.763 0.345 0.739
N 2.764 -0.157 0.437
O 1.445 -1.982 0.246
F -1.707 1.849 -0.026
H 2.842 0.838 0.514
H -2.101 0.197 -1.962
H 0.571 1.227 0.228
H 3.583 -0.727 0.533
C 0.401 0.160 0.195
C -2.057 0.511 -0.073
C 1.561 -0.773 0.294
C -0.830 -0.330 0.070
O -2.738 0.246 -1.243
H -0.973 -1.404 0.049

Rotational constants (GHz): 4.877, 0.961, 0.838

## NC(=O)/C=C\[C@H](O)F, C4H6FNO2

14
NC(=O)/C=C\[C@H](O)F C4H6FNO2
C 1.216 0.464 -0.332
O -1.625 -0.480 -0.300
H 2.168 -0.654 -1.896
C 0.230 0.811 0.502
H -0.612 -0.652 -1.685
C 1.244 -0.681 -1.323
H 0.403 1.636 1.183
H -2.589 -0.145 1.939
C -1.098 0.155 0.604
H -1.244 0.731 2.575
O 0.213 -0.721 -2.206
N -1.730 0.350 1.786
H 2.130 1.042 -0.280
F 1.295 -1.856 -0.567

Rotational constants (GHz): 3.700, 1.413, 1.278

## NC(=O)/C=C/[C@H](O)S, C4H7NO2S

15
NC(=O)/C=C/[C@H](O)S C4H7NO2S
H 0.574 -0.162 1.182
O -0.853 2.556 -0.106
O 0.244 -2.296 0.189
C -0.018 0.397 0.471
C -0.580 -0.212 -0.573
H -1.429 -2.104 -1.014
H 0.901 1.784 2.405
H 0.493 -3.173 -0.112
C -0.437 -1.665 -0.863
C -0.212 1.860 0.660
S 0.368 -1.920 -2.481
H 1.429 -1.147 -2.217
H 0.293 3.344 1.962
H -1.170 0.371 -1.268
N 0.395 2.366 1.767

Rotational constants (GHz): 3.760, 0.753, 0.671